Electron affinities of radicals (computed, gas phase, 298.15 K, ±2 kJ/mol):

| radical | anion | electron affinity (kJ/mol) |
| --- | --- | --- |
| CC(C)[C](N)C(=O)NCc1ccccc1 | CC(C)[C-](N)C(=O)NCc1ccccc1 | 113.9 |
| COC(=O)C(O)C(=O)OCC[NH] | COC(=O)C(O)C(=O)OCC[NH-] | 142.8 |
| CC(C)(C)CC(=O)N[CH]C(N)=O | CC(C)(C)CC(=O)N[CH-]C(N)=O | 152.1 |
| N#C[CH]NC(=O)C(Cl)Cc1ccccc1 | N#C[CH-]NC(=O)C(Cl)Cc1ccccc1 | 173.3 |
| O=C[CH]c1c[nH]c(F)n1 | O=C[CH-]c1c[nH]c(F)n1 | 184.3 |
| CC(C)(C)[CH]C(=O)NCC(N)=O | CC(C)(C)[CH-]C(=O)NCC(N)=O | 196.5 |
| COC(=O)[C](O)C(=O)OCCN | COC(=O)[C-](O)C(=O)OCCN | 217.2 |
| N#CCNC(=O)[C](Cl)Cc1ccccc1 | N#CCNC(=O)[C-](Cl)Cc1ccccc1 | 217.8 |
| C=CC[CH]C(=O)C=CO | C=CC[CH-]C(=O)C=CO | 221.8 |
| [O]Cc1noc(Br)n1 | [O-]Cc1noc(Br)n1 | 244.1 |
| [S]c1cccnc1Br | [S-]c1cccnc1Br | 277.3 |
| C=CCCC(=O)C=C[O] | C=CCCC(=O)C=C[O-] | 286.1 |
| O=CCC1=C[N]C(F)=N1 | O=CCc1c[n-]c(F)n1 | 293.7 |
| CC(C)C(N)C(=O)[N]Cc1ccccc1 | CC(C)C(N)C(=O)[N-]Cc1ccccc1 | 294.2 |
| COC(=O)C([O])C(=O)OCCN | COC(=O)C([O-])C(=O)OCCN | 294.3 |
| O=C(O)N1CCC(C(F)(F)F)[CH]C1=O | O=C(O)N1CCC(C(F)(F)F)[CH-]C1=O | 294.3 |
| CSCOc1cccc(C([NH])=O)c1 | CSCOc1cccc(C([NH-])=O)c1 | 301.1 |
| CC(C)(C)CC(=O)[N]CC(N)=O | CC(C)(C)CC(=O)[N-]CC(N)=O | 321.6 |
| CC(C)(C)CC(=O)NCC([NH])=O | CC(C)(C)CC(=O)NCC([NH-])=O | 333.6 |
| [O]C(=O)N1CCC(C(F)(F)F)CC1=O | O=C([O-])N1CCC(C(F)(F)F)CC1=O | 368.1 |
| N#CC[N]C(=O)C(Cl)Cc1ccccc1 | N#CC[N-]C(=O)C(Cl)Cc1ccccc1 | 372.4 |